## Enthalpies of isomers, computed (isolated molecules, 298.15 K, ±0.2 kcal/mol)

### C3H4ClNO

| isomer | ΔH relative to the lowest isomer listed (kcal/mol) |
| --- | --- |
| ClC1=NCCO1 | 0.0 |
| N#CCOCCl | 5.6 |

### C4H7BClNO3

| isomer | ΔH relative to the lowest isomer listed (kcal/mol) |
| --- | --- |
| O=C(CB(O)O)/N=C/CCl | 0.0 |
| O=C(CB(O)O)/N=C\CCl | 1.0 |

### C8H12

| isomer | ΔH relative to the lowest isomer listed (kcal/mol) |
| --- | --- |
| C=C/C=C/[C@@H]1C[C@@H]1C | 0.0 |
| C=C/C=C/[C@@H]1C[C@H]1C | 0.2 |
| C=C/C=C\[C@@H]1C[C@H]1C | 1.8 |
| C=C/C=C\[C@@H]1C[C@@H]1C | 1.9 |